**Bonds broken and formed, calculated (isolated molecules, 298.15 K, bond dissociation enthalpies in kJ/mol, machine-learned potential, ±3 kJ/mol)**

CN(CCN)C(=O)Cc1ccccc1 + chloromethane, CCl -> CCC(=O)N(C)CCN + chlorobenzene, Clc1ccccc1: ΔH 1.1 kJ/mol
  broken: C-C in CN(CCN)C(=O)Cc1ccccc1 422.1, C-Cl in chloromethane, CCl 349.7
  formed: C-C in CCC(=O)N(C)CCN 365.3, C-Cl in chlorobenzene, Clc1ccccc1 405.4